**Computed bond dissociation enthalpies (isolated molecules, 298.15 K, ±0.5 kcal/mol)**

C#Cc1cccc(OCCl)c1:

| bond | radicals formed | bond dissociation enthalpy (kcal/mol) |
| --- | --- | --- |
| C-O | C#Cc1cccc([O])c1 + [CH2]Cl | 66.3 |
| C-Cl | C#Cc1cccc(O[CH2])c1 + chlorine atom ([Cl]) | 82.5 |
| C-H | C#Cc1cccc(O[CH]Cl)c1 + hydrogen atom ([H]) | 96.9 |
| C-O | C#Cc1c[c]ccc1 + [O]CCl | 99.9 |
| C-H | C#Cc1c[c]cc(OCCl)c1 + hydrogen atom ([H]) | 113.1 |
| C-H | C#Cc1cc[c]c(OCCl)c1 + hydrogen atom ([H]) | 113.3 |
| C-H | C#Cc1[c]c(OCCl)ccc1 + hydrogen atom ([H]) | 114.2 |
| C-H | C#Cc1[c]ccc(OCCl)c1 + hydrogen atom ([H]) | 114.9 |
| C-H | [C]#Cc1cccc(OCCl)c1 + hydrogen atom ([H]) | 131.0 |
| C-C | [C]#C + ClCOc1c[c]ccc1 | 139.5 |

C#Cc1cccc(OCF)c1:

| bond | radicals formed | bond dissociation enthalpy (kcal/mol) |
| --- | --- | --- |
| C-O | C#Cc1cccc([O])c1 + [CH2]F | 74.4 |
| C-O | C#Cc1c[c]ccc1 + [O]CF | 98.4 |
| C-H | C#Cc1cccc(O[CH]F)c1 + hydrogen atom ([H]) | 100.1 |
| C-H | C#Cc1c[c]cc(OCF)c1 + hydrogen atom ([H]) | 113.1 |
| C-H | C#Cc1cc[c]c(OCF)c1 + hydrogen atom ([H]) | 113.8 |
| C-H | C#Cc1[c]c(OCF)ccc1 + hydrogen atom ([H]) | 114.7 |
| C-H | C#Cc1[c]ccc(OCF)c1 + hydrogen atom ([H]) | 114.9 |
| C-F | C#Cc1cccc(O[CH2])c1 + fluorine atom ([F]) | 115.4 |
| C-H | [C]#Cc1cccc(OCF)c1 + hydrogen atom ([H]) | 131.0 |
| C-C | [C]#C + FCOc1c[c]ccc1 | 139.4 |

C#Cc1cccc(OCN(C)C)c1:

| bond | radicals formed | bond dissociation enthalpy (kcal/mol) |
| --- | --- | --- |
| C-O | C#Cc1cccc([O])c1 + [CH2]N(C)C | 64.0 |
| C-N | C#Cc1cccc(OC[N]C)c1 + methyl radical ([CH3]) | 81.4 |
| C-N | C#Cc1cccc(O[CH2])c1 + C[N]C | 82.2 |
| C-H | C#Cc1cccc(OCN([CH2])C)c1 + hydrogen atom ([H]) | 93.8 |
| C-H | C#Cc1cccc(O[CH]N(C)C)c1 + hydrogen atom ([H]) | 94.3 |
| C-O | C#Cc1c[c]ccc1 + CN(C)C[O] | 101.6 |
| C-H | C#Cc1cc[c]c(OCN(C)C)c1 + hydrogen atom ([H]) | 112.7 |
| C-H | C#Cc1c[c]cc(OCN(C)C)c1 + hydrogen atom ([H]) | 112.8 |
| C-H | C#Cc1[c]c(OCN(C)C)ccc1 + hydrogen atom ([H]) | 113.5 |
| C-H | C#Cc1[c]ccc(OCN(C)C)c1 + hydrogen atom ([H]) | 114.9 |
| C-H | [C]#Cc1cccc(OCN(C)C)c1 + hydrogen atom ([H]) | 130.2 |
| C-C | [C]#C + CN(C)COc1c[c]ccc1 | 139.5 |

C#Cc1cccc(OCNC(C)=O)c1:

| bond | radicals formed | bond dissociation enthalpy (kcal/mol) |
| --- | --- | --- |
| C-O | C#Cc1cccc([O])c1 + [CH2]NC(C)=O | 64.5 |
| C-C | C#Cc1cccc(OCN[C]=O)c1 + methyl radical ([CH3]) | 89.4 |
| C-H | C#Cc1cccc(O[CH]NC(C)=O)c1 + hydrogen atom ([H]) | 95.7 |
| C-N | C#Cc1cccc(OC[NH])c1 + acetyl radical (C[C]=O) | 96.7 |
| C-N | C#Cc1cccc(O[CH2])c1 + CC([NH])=O | 96.8 |
| C-H | C#Cc1cccc(OCNC([CH2])=O)c1 + hydrogen atom ([H]) | 98.5 |
| C-O | C#Cc1c[c]ccc1 + CC(=O)NC[O] | 102.1 |
| N-H | C#Cc1cccc(OC[N]C(C)=O)c1 + hydrogen atom ([H]) | 109.3 |
| C-H | C#Cc1c[c]cc(OCNC(C)=O)c1 + hydrogen atom ([H]) | 112.8 |
| C-H | C#Cc1cc[c]c(OCNC(C)=O)c1 + hydrogen atom ([H]) | 114.0 |
| C-H | C#Cc1[c]ccc(OCNC(C)=O)c1 + hydrogen atom ([H]) | 114.8 |
| C-H | C#Cc1[c]c(OCNC(C)=O)ccc1 + hydrogen atom ([H]) | 115.9 |
| C-H | [C]#Cc1cccc(OCNC(C)=O)c1 + hydrogen atom ([H]) | 130.6 |
| C-C | [C]#C + CC(=O)NCOc1c[c]ccc1 | 139.5 |